# Computed torsional energies (gas phase, the rest relaxed at each angle, atoms numbered as in the SMILES, hydrogens last, ±0.4 kJ/mol)

## Cc1ccc([C@@H]2CC(=O)N2)cc1

C4-C5-C6-C7 angle (degrees)  relative energy (kJ/mol)
-165                         7.4
-150                         3.8
-135                         1.3
-120                         0.1
-105                         0.2
-90                          1.3
-75                          3.1
-60                          5.2
-45                          7.3
-30                          9.3
-15                          10.8
0                            10.7
15                           8.2
30                           4.4
45                           1.3
60                           0.0
75                           0.2
90                           1.4
105                          3.2
120                          5.1
135                          7.1
150                          9.1
165                          10.8
180                          10.5

## C=C(C)c1cc[nH]n1

C1-C2-C4-C5 angle (degrees)  relative energy (kJ/mol)
-165                         4.9
-150                         6.7
-135                         9.9
-120                         14.1
-105                         17.8
-90                          18.7
-75                          16.1
-60                          11.5
-45                          6.6
-30                          2.7
-15                          0.6
0                            0.0
15                           0.6
30                           2.7
45                           6.6
60                           11.5
75                           16.1
90                           18.7
105                          17.8
120                          14.1
135                          9.9
150                          6.7
165                          4.9
180                          4.3

## FC(F)(F)CCCl

C2-C5-C6-Cl7 angle (degrees)  relative energy (kJ/mol)
-165                          1.7
-150                          5.9
-135                          10.5
-120                          12.4
-105                          10.6
-90                           7.2
-75                           5.8
-60                           7.5
-45                           12.8
-30                           20.7
-15                           27.8
0                             30.7
15                            27.8
30                            20.7
45                            12.8
60                            7.5
75                            5.8
90                            7.2
105                           10.6
120                           12.4
135                           10.5
150                           5.9
165                           1.7
180                           0.0